Computed enthalpies of isomers of C5H6FNO (gas phase, 298.15 K, from a machine-learned potential, ±0.18 kcal/mol):

isomer: relative enthalpy (kcal/mol)
CC(=O)/C=C\C=N/F: 2.3
CC(=O)/C=C\C=N\F: 1.4
CC(=O)/C=C/C=N\F: 0.6
CC(=O)/C=C/C=N/F: 0.0